# Conformers (computed, gas phase, atoms numbered as in the SMILES, hydrogens last, ±0.4 kJ/mol)

## CN(c1cc2cc(N)cnc2cc1N)[C@H]1CCSC1

conformer: shape | energy above the lowest (kJ/mol)
1: C1-N2-C3-C4 -98°; C6-C7-N8-H25 -154°; C12-C13-N14-H29 -156°; C1-N2-C15-C16 -173° | 0.00
2: C1-N2-C3-C4 -98°; C6-C7-N8-H25 -26°; C12-C13-N14-H29 -155°; C1-N2-C15-C16 -173° | 0.03
3: C1-N2-C3-C4 98°; C6-C7-N8-H25 -26°; C12-C13-N14-H29 154°; C1-N2-C15-C16 58° | 0.49
4: C1-N2-C3-C4 -73°; C6-C7-N8-H25 -26°; C12-C13-N14-H29 166°; C1-N2-C15-C16 176° | 3.63
5: C1-N2-C3-C4 -72°; C6-C7-N8-H25 154°; C12-C13-N14-H29 167°; C1-N2-C15-C16 175° | 3.64

## CP(C)[C@H]1CCC[C@H]([C@](C)(Br)C[N+](=O)[O-])CN1

1: C1-P2-C4-C5 -40°; C7-C8-C9-C10 49°; C8-C9-C12-N13 -56°; C9-C12-N13-O14 -77° | 0.00
2: C1-P2-C4-C5 61°; C7-C8-C9-C10 47°; C8-C9-C12-N13 -54°; C9-C12-N13-O14 -74° | 1.71
3: C1-P2-C4-C5 79°; C7-C8-C9-C10 180°; C8-C9-C12-N13 -59°; C9-C12-N13-O14 -71° | 2.92
4: C1-P2-C4-C5 -70°; C7-C8-C9-C10 175°; C8-C9-C12-N13 -58°; C9-C12-N13-O14 -76° | 6.46
5: C1-P2-C4-C5 -78°; C7-C8-C9-C10 -178°; C8-C9-C12-N13 -180°; C9-C12-N13-O14 77° | 8.15